## Calculated proton affinities (gas phase, 298.15 K, ±2 kJ/mol)

### CC(=O)Oc1ccc(C(C)(C)C)nc1

ion formed: atom | proton affinity (kJ/mol)
CC(=O)Oc1ccc(C(C)(C)C)[nH+]c1: N | 961.6

### NC(C(=O)NCC(F)(F)F)c1ccccc1

[NH3+]C(C(=O)NCC(F)(F)F)c1ccccc1: N | 931.5
NC(C(=[OH+])NCC(F)(F)F)c1ccccc1: O | 912.3

### OB(O)PCF

OB(O)[PH2+]CF: P | 850.3
OB([OH2+])PCF: O | 770.0

### COC(=O)C=CC=CCC#N

COC(=[OH+])C=CC=CCC#N: O | 859.6
C[OH+]C(=O)C=CC=CCC#N: O | 794.3
COC(=O)C=CC=CCC#[NH+]: N | 793.7